## Tautomers (calculated, gas phase, 298.15 K, ±3 kJ/mol)

tautomer A: tautomer B | ΔH (A to B) (kJ/mol) | ΔG (A to B) (kJ/mol) | B at equilibrium (%)
C=CC(Br)Sc1n[nH]c(F)c1C(C)=O: C=CC(Br)Sc1[nH]nc(F)c1C(=C)O | 35 | 38 | <1
C=CC(Br)Sc1n[nH]c(F)c1C(C)=O: C=CC(Br)SC1=NN=C(F)C1=C(C)O | 57 | 58 | <1
C=CC(Br)Sc1n[nH]c(F)c1C(C)=O: C=CC(Br)Sc1[nH]nc(F)c1C(C)=O | -22 | -21 | >99
C=CC(Br)Sc1n[nH]c(F)c1C(C)=O: C=CC(Br)SC1=NN=C(F)C1C(=C)O | 120 | 121 | <1
C=CC(C)(NC(C)=O)c1c(F)cc(Cl)c([N+](=O)[O-])c1S(N)(=O)=O: C=CC(C)(NC(=C)O)c1c(F)cc(Cl)c([N+](=O)[O-])c1S(N)(=O)=O | 112 | 111 | <1
C=CC(C)(NC(C)=O)c1c(F)cc(Cl)c([N+](=O)[O-])c1S(N)(=O)=O: C=CC(C)(N=C(C)O)c1c(F)cc(Cl)c([N+](=O)[O-])c1S(N)(=O)=O | 44 | 44 | <1
C=CC(C)(c1nccc2nnc(N)nc12)C1CS1: C=CC(C)(c1nccc2nnc(=N)[nH]c12)C1CS1 | 56 | 57 | <1
C=CC(C)(c1nccc2nnc(N)nc12)C1CS1: C=CC(C)(c1nccc2n[nH]c(=N)nc12)C1CS1 | 80 | 81 | <1
C=CC(Cc1nccnn1)CC1CCCOC1: C=CC(=CC1=NNC=CN1)CC1CCCOC1 | 74 | 76 | <1
C=CC(Cc1nccnn1)CC1CCCOC1: CC=C(C=C1N=NC=CN1)CC1CCCOC1 | 76 | 75 | <1
C=CC(Cc1nccnn1)CC1CCCOC1: C=CC(=CC1=NC=CNN1)CC1CCCOC1 | 90 | 92 | <1
C=CC(Cc1nccnn1)CC1CCCOC1: CC=C(C=C1N=CC=NN1)CC1CCCOC1 | 41 | 40 | <1
C=CC(Cl)(C(C)=O)c1nc[nH]n1: C=CC(Cl)(C(=C)O)c1nc[nH]n1 | 46 | 51 | <1
C=CC(Cl)(C(C)=O)c1nc[nH]n1: C=CC(Cl)(C(=C)O)c1nnc[nH]1 | 53 | 57 | <1
C=CC(Cl)(C(C)=O)c1nc[nH]n1: C=CC(Cl)(C(=C)O)c1ncn[nH]1 | 33 | 38 | <1
C=CC(Cl)(C(C)=O)c1nc[nH]n1: C=CC(Cl)(C(C)=O)c1ncn[nH]1 | -8 | -9 | 98